Distorted molecules, computed positions (Å) and forces (eV/Å, ±0.009). Atoms in the order of the SMILES, hydrogens last

**CC/C=C\N(C)CC1CC1**

Energy above the relaxed shape: 5.415 eV

atom  x (Å)   y (Å)   z (Å)   Fx (eV/Å)  Fy (eV/Å)  Fz (eV/Å)
C1    -0.700  -3.885  -0.334  1.460      1.506      -7.747
C2    -1.252  -2.488  -0.035  0.852      -2.507     -4.192
C3    -0.515  -1.926  0.964   4.765      6.583      5.283
C4    -0.080  -0.630  1.386   -4.659     -0.271     -4.852
N5    -0.575  0.638   0.803   1.113      -3.000     4.780
C6    -1.475  0.703   -0.227  2.154      -3.159     -4.342
C7    0.244   1.743   1.164   -1.090     1.116      -10.051
C8    1.467   1.708   0.058   -5.456     9.080      0.088
C9    1.195   2.463   -1.416  5.799      -2.207     5.369
C10   2.074   3.031   -0.302  4.173      -2.366     -3.364
H11   0.430   -3.821  -0.846  -2.786     0.050      1.497
H12   -1.288  -4.464  -1.203  0.922      1.583      1.625
H13   -0.647  -4.589  0.345   0.213      -2.858     4.194
H14   -1.175  -1.945  -0.956  -0.402     0.354      -0.481
H15   -2.213  -2.591  0.249   -3.578     -0.291     0.640
H16   0.020   -2.559  1.577   0.755      -1.822     1.387
H17   0.480   -0.362  2.219   1.173      -0.565     1.379
H18   -2.213  -0.060  -0.296  -0.941     -0.471     1.143
H19   -0.921  0.348   -1.245  -0.860     1.399      1.344
H20   -1.885  1.630   -0.370  -0.926     2.324      -0.275
H21   0.705   1.641   2.005   1.957      -0.090     5.575
H22   -0.324  2.676   0.835   0.862      -0.785     1.477
H23   1.921   0.915   -0.122  4.160      -6.979     -0.813
H24   1.632   2.069   -2.261  1.404      -1.089     -1.262
H25   0.335   2.783   -1.626  -6.836     2.838      -0.876
H26   1.854   3.900   0.179   -1.111     2.084      1.428
H27   3.267   3.101   -0.635  -3.119     -0.455     1.044

**C=C[C@@H](O)O/C=C\C#N**

Energy above the relaxed shape: 2.192 eV

atom  x (Å)   y (Å)   z (Å)   Fx (eV/Å)  Fy (eV/Å)  Fz (eV/Å)
C1    -1.400  -0.249  1.994   5.800      -2.239     5.854
C2    -1.878  0.011   0.878   -3.518     1.993      -7.190
C3    -1.138  0.208   -0.534  -0.290     -0.059     4.320
O4    -1.346  1.483   -1.064  0.469      -1.005     0.159
O5    0.230   -0.127  -0.164  -0.720     1.347      -1.332
C6    1.007   -0.011  -1.248  1.828      -1.846     -0.516
C7    2.319   -0.353  -1.230  -3.888     0.013      8.546
C8    2.974   -0.634  0.113   -7.563     1.985      -16.259
N9    3.427   -0.705  1.068   6.624      -1.340     13.970
H10   -0.292  -0.514  2.191   -1.642     0.675      -0.885
H11   -1.879  -0.342  2.943   -1.088     0.167      0.084
H12   -2.969  0.187   0.799   0.651      -0.003     -0.131
H13   -1.454  -0.524  -1.223  -0.492     -0.542     -1.016
H14   -1.232  2.098   -0.340  0.015      0.268      0.143
H15   0.560   0.055   -2.236  -0.306     0.565      0.244
H16   2.832   -0.339  -2.019  4.121      0.019      -5.991

**CC[C@@H]1C(=O)NC(=O)[C@@H]1[C@@H]1CO1**

Energy above the relaxed shape: 0.254 eV

atom  x (Å)   y (Å)   z (Å)   Fx (eV/Å)  Fy (eV/Å)  Fz (eV/Å)
C1    0.390   2.422   -1.216  0.647      0.015      1.080
C2    -0.555  1.236   -1.185  0.365      -0.325     0.784
C3    0.175   -0.112  -1.060  0.233      1.076      0.794
C4    -0.686  -1.265  -1.444  -0.221     -2.024     0.312
O5    -1.503  -1.384  -2.320  0.169      0.486      0.121
N6    -0.298  -2.353  -0.612  -0.166     2.426      -0.759
C7    0.508   -1.984  0.418   0.503      -0.281     -0.081
O8    0.974   -2.770  1.198   0.293      -0.293     0.834
C9    0.770   -0.494  0.357   -1.341     0.075      -1.040
C10   0.097   0.228   1.490   -0.105     -1.170     -1.185
C11   -0.205  -0.399  2.738   -0.343     -0.034     1.942
O12   -1.226  -0.234  1.769   -0.489     0.020      -0.443
H13   1.001   2.480   -0.280  -0.409     -0.055     -0.652
H14   1.101   2.350   -2.038  -0.094     0.034      -0.097
H15   -0.151  3.362   -1.279  -0.036     0.032      -0.151
H16   -1.294  1.330   -0.377  0.201      -0.010     -0.208
H17   -1.096  1.196   -2.097  -0.595     -0.015     -0.821
H18   0.990   -0.116  -1.782  0.162      -0.023     -0.094
H19   -0.699  -3.244  -0.664  -0.549     -1.261     -0.166
H20   1.810   -0.306  0.406   1.117      0.076      0.001
H21   0.164   1.268   1.420   0.199      1.502      0.166
H22   -0.364  0.261   3.607   0.322      -0.533     -0.351
H23   0.067   -1.434  2.928   0.134      0.279      0.018

**CCC(OC)(OC)B(O)O**

Energy above the relaxed shape: 9.763 eV

atom  x (Å)   y (Å)   z (Å)   Fx (eV/Å)  Fy (eV/Å)  Fz (eV/Å)
C1    -1.843  1.055   -0.984  -6.347     -3.792     -0.348
C2    -1.437  -0.313  -0.400  6.576      5.206      -7.305
C3    0.255   -0.165  0.007   -13.251    3.336      7.970
O4    0.415   -1.316  0.566   3.789      -6.625     -2.016
C5    0.487   -2.398  -0.469  2.204      -0.085     1.695
O6    0.634   0.520   -0.941  8.428      0.866      -5.375
C7    2.147   0.480   -0.493  -6.260     22.757     -10.922
B8    0.058   0.766   1.303   1.034      -0.301     2.618
O9    0.217   0.147   2.583   0.820      -3.718     -1.459
O10   -0.113  2.154   1.267   0.557      -0.544     2.138
H11   -2.151  1.657   -0.236  -0.764     2.206      2.647
H12   -3.017  0.819   -1.493  3.131      0.779      0.917
H13   -1.364  1.665   -1.651  1.944      0.404      -1.810
H14   -1.924  -0.698  0.313   -4.039     -2.656     5.139
H15   -1.346  -0.868  -1.327  -0.136     -1.111     0.335
H16   1.082   -3.130  0.183   -0.002     0.722      -2.061
H17   -0.438  -2.885  -0.565  -1.515     -0.127     -0.383
H18   0.853   -1.998  -1.506  -0.222     -0.972     2.219
H19   2.441   -0.266  -0.294  6.563      -17.837    5.241
H20   2.341   1.444   0.113   -0.424     -2.159     -0.548
H21   2.518   0.804   -1.679  -0.102     -1.068     3.545
H22   0.511   -1.019  2.475   -1.492     5.714      -0.004
H23   0.026   2.527   2.206   -0.494     -0.996     -2.234

**CC(=O)CC(O)(O)COc1ccccc1**

Energy above the relaxed shape: 10.349 eV

atom  x (Å)   y (Å)   z (Å)   Fx (eV/Å)  Fy (eV/Å)  Fz (eV/Å)
C1    -0.855  4.049   1.511   4.429      -0.936     1.380
C2    0.377   3.376   0.697   -0.134     8.274      -2.363
O3    1.048   4.326   -0.099  -2.739     -5.924     4.287
C4    0.547   1.926   0.741   -2.523     4.018      -6.972
C5    0.365   1.553   -0.899  13.709     -4.870     7.323
O6    1.468   2.098   -1.594  -1.220     -6.871     -3.075
O7    -0.626  2.039   -1.292  -12.629    3.562      -6.541
C8    0.644   -0.083  -0.887  4.032      6.712      2.566
O9    -0.342  -0.565  -0.199  -3.799     1.178      2.907
C10   -0.376  -1.822  -0.188  2.235      -11.679    1.126
C11   0.715   -2.693  -0.813  -5.168     -0.171     4.029
C12   0.845   -4.078  -0.673  -9.948     3.229      7.622
C13   -0.253  -4.733  0.119   -0.416     0.975      -0.123
C14   -1.316  -3.957  0.904   5.543      -7.378     -3.777
C15   -1.294  -2.729  0.778   0.814      15.158     -2.209
H16   -0.771  5.153   1.495   -0.784     -0.849     -0.798
H17   -1.691  3.447   1.285   -1.458     0.186      -0.477
H18   -0.604  3.810   2.596   -0.373     0.033      -1.043
H19   1.454   1.820   1.007   6.393      -1.945     1.874
H20   -0.186  1.468   1.196   -3.378     -2.326     2.859
H21   1.804   2.844   -1.297  1.770      5.734      2.645
H22   -0.756  1.896   -2.294  0.275      0.470      2.213
H23   0.512   -0.184  -1.836  -0.051     -1.966     -6.241
H24   1.699   -0.301  -0.484  -1.644     0.280      -0.710
H25   1.407   -2.422  -1.417  4.125      3.213      -3.883
H26   1.248   -4.761  -1.161  4.768      -4.955     -4.751
H27   -0.503  -5.834  0.022   0.916      1.330      0.185
H28   -2.076  -4.474  1.274   -2.846     -2.145     2.143
H29   -1.899  -1.856  1.249   0.100      -2.339     -0.197

**S=C(CCl)c1ccc(Cl)cc1**

Energy above the relaxed shape: 1.198 eV

atom  x (Å)   y (Å)   z (Å)   Fx (eV/Å)  Fy (eV/Å)  Fz (eV/Å)
S1    -1.457  -0.145  2.795   0.110      0.351      2.115
C2    -1.372  -0.177  1.221   0.266      -1.437     -2.738
C3    -2.648  -0.530  0.455   2.995      2.780      -3.261
Cl4   -2.527  -2.001  -0.454  0.116      -1.167     -0.356
C5    -0.112  -0.073  0.379   -0.034     1.733      0.225
C6    -0.146  0.151   -1.019  2.066      -1.077     2.221
C7    1.129   0.338   -1.623  -5.369     0.285      -4.994
C8    2.216   0.481   -0.956  5.137      0.631      1.756
Cl9   3.743   0.770   -1.824  -0.738     -0.125     0.457
C10   2.270   0.399   0.443   2.631      0.389      -1.881
C11   1.158   0.144   1.064   -5.063     -1.542     3.747
H12   -2.776  0.282   -0.345  -0.036     -0.910     1.144
H13   -3.479  -0.559  1.017   -2.605     -0.129     2.232
H14   -0.996  -0.021  -1.621  -0.753     0.114      -0.440
H15   1.101   0.485   -2.750  0.333      -0.342     1.570
H16   3.205   0.489   0.941   0.511      0.190      0.313
H17   1.069   0.037   2.216   0.437      0.255      -2.112